## Proton affinities, computed (gas phase, 298.15 K, from a machine-learned potential, ±2 kJ/mol)

### O=c1cc(CO)cc[nH]1

| ion formed | atom | proton affinity (kJ/mol) |
| --- | --- | --- |
| O=c1cc(C[OH2+])cc[nH]1 | O | 763 |

### O=c1cc(OC(F)(F)F)cc[nH]1

| ion formed | atom | proton affinity (kJ/mol) |
| --- | --- | --- |
| O=c1cc([OH+]C(F)(F)F)cc[nH]1 | O | 656 |